**Calculated bonds broken and formed (isolated molecules, 298.15 K, bond dissociation enthalpies in kJ/mol, ±3 kJ/mol)**

CC(=O)C1(Sc2cnc(N(C)C)c3cn[nH]c23)CCCN1 + chlorine, ClCl → CC(=O)C1(Sc2cnc(N(C)C)c3cn[nH]c23)CC(Cl)CN1 + hydrogen chloride, Cl: ΔH -126.2 kJ/mol
  broken: C-H in CC(=O)C1(Sc2cnc(N(C)C)c3cn[nH]c23)CCCN1 412.0, Cl-Cl in chlorine, ClCl 242.0
  formed: C-Cl in CC(=O)C1(Sc2cnc(N(C)C)c3cn[nH]c23)CC(Cl)CN1 349.1, H-Cl in hydrogen chloride, Cl 431.1